Geometry (computed, isolated molecules, Å, at the energy minimum)

O=C(/C=N/O)c1cccc2n[nH]nc12, C8H6N4O2

Rotational constants (GHz): 1.023, 0.607, 0.432

20
O=C(/C=N/O)c1cccc2n[nH]nc12
O 1.027 2.160 -1.928
C 0.630 1.674 -0.886
C 0.606 2.523 0.329
N -0.192 2.215 1.275
O -0.156 3.160 2.285
C 0.119 0.276 -0.831
C -0.609 -0.201 -1.895
C -1.131 -1.523 -1.933
C -0.913 -2.413 -0.915
C -0.139 -1.958 0.172
N 0.272 -2.621 1.273
N 0.979 -1.702 1.897
N 1.093 -0.505 1.356
C 0.365 -0.636 0.227
H 1.206 3.428 0.334
H -0.781 2.811 2.926
H -0.791 0.465 -2.727
H -1.712 -1.823 -2.794
H -1.301 -3.421 -0.939
H 1.430 -1.909 2.772

O=C(/C=N\O)c1cccc2n[nH]nc12, C8H6N4O2

Rotational constants (GHz): 1.083, 0.666, 0.485

20
O=C(/C=N\O)c1cccc2n[nH]nc12
O 3.093 0.220 0.085
C 1.990 -0.158 0.429
C 1.914 -1.150 1.554
N 1.360 -2.297 1.522
O 0.710 -2.522 0.307
C 0.757 0.339 -0.229
C 0.832 0.844 -1.506
C -0.308 1.325 -2.203
C -1.555 1.327 -1.633
C -1.653 0.834 -0.315
N -2.729 0.743 0.494
N -2.205 0.229 1.588
N -0.913 -0.036 1.614
C -0.524 0.343 0.380
H 2.476 -0.929 2.451
H 0.343 -3.400 0.428
H 1.799 0.858 -1.989
H -0.179 1.694 -3.210
H -2.427 1.690 -2.157
H -2.779 0.045 2.393

O=C(/C=N\c1cnsn1)c1cnns1, C6H3N5OS2

Rotational constants (GHz): 0.854, 0.483, 0.396

17
O=C(/C=N\c1cnsn1)c1cnns1
O 1.337 -1.063 2.428
C 0.781 -0.986 1.355
C -0.668 -1.406 1.250
N -1.653 -0.732 0.801
C -1.454 0.584 0.376
C -2.215 1.176 -0.668
N -1.884 2.428 -0.914
S -0.711 2.825 0.144
N -0.577 1.409 0.927
C 1.494 -0.599 0.123
C 1.098 -0.729 -1.186
N 2.016 -0.299 -2.093
N 3.095 0.158 -1.550
S 3.047 0.073 0.122
H -0.873 -2.394 1.653
H -2.991 0.683 -1.233
H 0.159 -1.129 -1.535